## Computed geometry (isolated molecules, Å, at the energy minimum)

20
C7H10O3
H 0.712 -3.341 2.319
H 2.006 -0.742 0.209
O -2.670 2.020 -2.148
H -0.044 1.834 -1.824
H -0.958 0.501 -1.172
O 0.706 -1.460 1.632
O -2.229 3.284 -0.353
C 0.731 0.794 0.970
C 0.965 -0.608 0.524
H -3.428 2.617 -2.162
C 0.031 1.723 0.319
H 0.325 -0.892 -0.315
H 1.468 -4.439 0.305
C 0.926 -2.778 1.422
C 1.343 -3.369 0.300
H 1.562 -2.836 -0.610
H 1.202 1.059 1.909
C -0.680 1.536 -0.985
C -1.922 2.383 -1.086
H -0.044 2.714 0.747
SMILES: C=COC/C=C\CC(=O)O

22
C8H12O2
H -2.314 0.610 -1.377
H -0.545 2.295 -0.888
H 0.764 -2.011 -2.410
C 0.493 -2.046 1.019
C -0.442 1.291 -0.466
H 1.204 3.048 0.432
H 1.172 3.588 2.200
C 0.767 2.971 1.415
C 0.383 -2.557 -0.392
C -0.250 2.160 1.712
H -0.171 -1.195 1.170
H 0.261 -2.840 1.722
H -1.615 -1.498 -2.174
H 1.221 -0.766 -1.231
H 1.512 -1.695 1.189
C 0.467 -1.506 -1.493
H -0.668 2.108 2.706
O -0.900 1.308 0.884
O 0.217 -3.726 -0.656
H 0.616 1.024 -0.485
C -0.887 -0.878 -1.665
C -1.285 0.314 -1.214
SMILES: C=COC/C=C\CC(C)=O

21
C7H12O2
H 1.429 2.135 0.698
O -0.774 -0.513 -1.804
H -1.980 0.428 0.325
C 1.456 -2.598 1.412
O 1.556 -0.590 0.077
H 1.241 0.050 2.011
H -2.612 1.907 -0.384
C 0.740 0.081 1.041
C -0.515 1.971 -0.039
H 0.094 -0.236 -1.494
C 1.839 -1.889 0.350
H -1.363 1.347 -2.510
C -1.764 1.220 -0.391
H -0.479 3.003 -0.369
H 2.444 -2.314 -0.437
C 0.573 1.486 0.566
H 0.847 -2.202 2.207
C -1.658 0.588 -1.779
H -0.214 -0.442 1.122
H -2.628 0.195 -2.077
H 1.767 -3.628 1.475
SMILES: C=COC/C=C\CCO

19
C6H11NO
H 2.878 2.613 -0.562
C 1.805 2.545 -0.460
C 1.005 3.576 -0.740
H -1.456 -0.908 -0.823
H -1.033 -4.460 -0.143
C -1.160 -2.555 0.602
H 0.410 -0.543 1.578
H -0.069 3.540 -0.653
C -0.135 -0.279 0.677
O 1.451 1.314 -0.028
H 1.458 4.494 -1.076
H -0.309 1.847 0.886
H -0.592 -2.695 1.528
H -2.216 -2.684 0.845
C 0.057 1.107 0.167
N -0.836 -3.518 -0.451
C -0.935 -1.168 0.093
H -0.477 1.250 -0.776
H 0.153 -3.475 -0.664
SMILES: C=COC/C=C/CN

21
C7H12O2
H -4.171 2.632 1.222
C -1.229 0.695 -0.378
H 2.014 -1.125 1.355
C -0.176 -0.292 -0.745
H -0.508 -1.310 -0.921
H 1.733 -1.934 -1.459
H -1.947 0.825 -1.194
H -0.785 1.669 -0.153
H 2.648 -0.617 -2.213
H -3.391 0.512 2.081
C 1.110 0.025 -0.878
C 2.813 -1.672 0.850
O -1.915 0.199 0.764
H -2.901 2.624 -0.122
O 3.220 -1.029 -0.340
C -2.927 0.972 1.221
H 1.440 1.039 -0.675
C -3.345 2.141 0.734
H 3.683 -1.720 1.497
C 2.174 -0.945 -1.288
H 2.462 -2.688 0.641
SMILES: C=COC/C=C/COC

27
C12H14O
C -1.678 1.334 3.882
H 1.374 -3.380 -2.658
O -1.527 1.086 2.561
H -2.628 1.814 4.067
C 0.026 -0.307 -2.124
H 0.530 1.060 2.501
H -0.709 -2.306 -1.883
H -1.108 1.327 5.875
H -1.366 1.309 -2.112
H 3.306 -1.991 -3.341
C -1.229 0.344 -1.616
C -0.288 0.223 0.716
H 0.130 0.582 4.719
C -1.259 0.564 -0.127
C 1.308 -2.302 -2.616
H -2.148 1.040 0.267
C -0.322 0.445 2.191
H 0.613 -0.255 0.348
H 3.136 0.477 -3.245
C 2.298 -0.136 -2.945
H -0.241 -0.511 2.720
C 2.394 -1.523 -3.000
H 1.052 1.543 -2.463
H -2.095 -0.262 -1.896
C -0.826 1.058 4.870
C 1.122 0.464 -2.508
C 0.134 -1.696 -2.182
SMILES: C=COC/C=C/Cc1ccccc1